# Tautomeric equilibria, calculated (isolated molecules, 298.15 K, machine-learned potential, ±0.4 kcal/mol)

tautomer A,tautomer B,ΔH (A to B) (kcal/mol),ΔG (A to B) (kcal/mol)
O=CCC(O)=C1CC1,O=CCC(=O)C1CC1,-22.1,-21.8
O=CC=C(O)C1CC1,O=CCC(=O)C1CC1,2.1,0.5
O=C(C=CO)C1CC1,O=CCC(=O)C1CC1,5.1,3.6
OC=CC(O)=C1CC1,O=CCC(=O)C1CC1,-23.5,-24.2